Deprotonation enthalpies (computed, gas phase, 298.15 K, ±0.5 kcal/mol):

C=CN(N)c1cnoc1

ion formed: atom; deprotonation enthalpy (kcal/mol)
C=CN([NH-])c1cnoc1: N; 367.7

C=CN(N)c1nnon1

C=CN([NH-])c1nnon1: N; 361.1

C=CN(O)c1nnns1

C=CN([O-])c1nnns1: O; 328.2